# Calculated bond strengths (isolated molecules, 298.15 K, ±2 kJ/mol)

## NC(CCC(=O)O)OC(F)(F)F

bond  radicals formed                                 bond dissociation enthalpy (kJ/mol)
C-N   [NH2] (amino radical) + O=C(O)CC[CH]OC(F)(F)F   390
C-C   N[CH]OC(F)(F)F + [CH2]CC(=O)O                   382
C-C   [CH2]C(N)OC(F)(F)F + [CH2]C(=O)O                368
C-C   [CH2]CC(N)OC(F)(F)F + O=[C]O                    390
C-O   NC(CC[C]=O)OC(F)(F)F + [OH] (hydroxyl radical)  458
C-O   N[CH]CCC(=O)O + [O]C(F)(F)F                     412
C-O   NC([O])CCC(=O)O + F[C](F)F                      444
C-F   NC(CCC(=O)O)O[C](F)F + [F] (fluorine atom)      537
N-H   [NH]C(CCC(=O)O)OC(F)(F)F + [H] (hydrogen atom)  442
C-H   N[C](CCC(=O)O)OC(F)(F)F + [H] (hydrogen atom)   404
C-H   NC([CH]CC(=O)O)OC(F)(F)F + [H] (hydrogen atom)  422
C-H   NC(C[CH]C(=O)O)OC(F)(F)F + [H] (hydrogen atom)  397
O-H   NC(CCC([O])=O)OC(F)(F)F + [H] (hydrogen atom)   460

## COc1ccc2cc(CO)c(F)c(C)c2c1

bond  radicals formed                                        bond dissociation enthalpy (kJ/mol)
C-O   [CH3] (methyl radical) + Cc1c(F)c(CO)cc2ccc([O])cc12   266
C-O   C[O] (methoxy radical) + Cc1c(F)c(CO)cc2cc[c]cc12      430
C-C   COc1ccc2c[c]c(F)c(C)c2c1 + [CH2]O                      426
C-O   [CH2]c1cc2ccc(OC)cc2c(C)c1F + [OH] (hydroxyl radical)  338
C-F   COc1ccc2cc(CO)[c]c(C)c2c1 + [F] (fluorine atom)        531
C-C   COc1ccc2cc(CO)c(F)[c]c2c1 + [CH3] (methyl radical)     445
C-H   [CH2]Oc1ccc2cc(CO)c(F)c(C)c2c1 + [H] (hydrogen atom)   411
C-H   COc1[c]cc2cc(CO)c(F)c(C)c2c1 + [H] (hydrogen atom)     479
C-H   COc1c[c]c2cc(CO)c(F)c(C)c2c1 + [H] (hydrogen atom)     474
C-H   COc1ccc2[c]c(CO)c(F)c(C)c2c1 + [H] (hydrogen atom)     476
C-H   COc1ccc2cc([CH]O)c(F)c(C)c2c1 + [H] (hydrogen atom)    346
O-H   COc1ccc2cc(C[O])c(F)c(C)c2c1 + [H] (hydrogen atom)     439
C-H   [CH2]c1c(F)c(CO)cc2ccc(OC)cc12 + [H] (hydrogen atom)   373
C-H   COc1[c]c2c(C)c(F)c(CO)cc2cc1 + [H] (hydrogen atom)     472

## CC(CCC(F)(F)F)S(C)(=O)=O

bond  radicals formed                                     bond dissociation enthalpy (kJ/mol)
C-C   [CH3] (methyl radical) + CS(=O)(=O)[CH]CCC(F)(F)F   375
C-C   C[CH]S(C)(=O)=O + [CH2]CC(F)(F)F                    373
C-C   [CH2]C(C)S(C)(=O)=O + [CH2]C(F)(F)F                 380
C-C   [CH2]CC(C)S(C)(=O)=O + F[C](F)F                     421
C-F   CC(CC[C](F)F)S(C)(=O)=O + [F] (fluorine atom)       533
C-S   C[CH]CCC(F)(F)F + C[S](=O)=O                        293
C-S   CC(CCC(F)(F)F)[S](=O)=O + [CH3] (methyl radical)    296
C-H   [CH2]C(CCC(F)(F)F)S(C)(=O)=O + [H] (hydrogen atom)  422
C-H   C[C](CCC(F)(F)F)S(C)(=O)=O + [H] (hydrogen atom)    403
C-H   CC([CH]CC(F)(F)F)S(C)(=O)=O + [H] (hydrogen atom)   410
C-H   CC(C[CH]C(F)(F)F)S(C)(=O)=O + [H] (hydrogen atom)   425
C-H   [CH2]S(=O)(=O)C(C)CCC(F)(F)F + [H] (hydrogen atom)  437

## COCSCC(C)=O

bond  radicals formed                         bond dissociation enthalpy (kJ/mol)
C-O   [CH3] (methyl radical) + CC(=O)CSC[O]   349
C-O   C[O] (methoxy radical) + [CH2]SCC(C)=O  334
C-S   [CH2]OC + CC(=O)C[S]                    306
C-S   COC[S] + [CH2]C(C)=O                    287
C-C   [CH2]SCOC + C[C]=O (acetyl radical)     322
C-C   COCSC[C]=O + [CH3] (methyl radical)     356
C-H   [CH2]OCSCC(C)=O + [H] (hydrogen atom)   406
C-H   CO[CH]SCC(C)=O + [H] (hydrogen atom)    389
C-H   COCS[CH]C(C)=O + [H] (hydrogen atom)    360
C-H   [CH2]C(=O)CSCOC + [H] (hydrogen atom)   403